## Computed geometry and vibrations (gas phase, Å, at the energy minimum)

### CCOc1ccc(S(=O)(=O)c2ccccc2)cc1Br, C14H13BrO3S

32
CCOc1ccc(S(=O)(=O)c2ccccc2)cc1Br
C 0.6607 -0.7773 0.9180
C 0.5127 2.0017 0.9523
C 0.8691 5.5818 0.5094
H -0.1643 5.7557 0.2186
C -0.4425 -2.9622 -0.3737
H 1.1463 3.8908 -0.8027
C -2.6904 -3.5067 -0.9982
O 0.2325 -3.0234 2.1239
H -0.6546 -3.4285 -3.7119
C -0.0284 -3.0433 -1.6993
H 2.1734 1.9294 -0.4143
C -0.3002 -0.1528 1.7110
C -1.7645 -3.1954 -0.0099
H 1.0113 -2.8815 -1.9450
O 2.0316 -2.9005 0.3906
H 0.9787 5.8228 1.5642
H 2.2830 3.9514 0.5584
S 0.7325 -2.5351 0.8730
H -3.0138 -3.8253 -3.0940
O 0.3689 3.3357 1.0270
Br -1.6624 2.0817 2.7862
H -3.7197 -3.6961 -0.7296
C 1.5459 -0.0319 0.1548
H 2.2975 -0.5355 -0.4358
C -2.2905 -3.5822 -2.3288
C -0.3707 1.2261 1.7214
C -0.9626 -3.3556 -2.6790
H -2.0480 -3.1499 1.0318
C 1.2520 4.1467 0.2541
H -0.9697 -0.7398 2.3227
H 1.5113 6.2435 -0.0690
C 1.4747 1.3558 0.1736

Vibrational wavenumbers, cm⁻¹: 13, 27, 33, 60, 105, 112, 114, 130, 156, 187, 212, 241, 249, 257, 270, 315, 348, 360, 406, 414, 444, 454, 471, 529, 541, 588, 614, 622, 665, 701, 720, 731, 748, 771, 820, 849, 849, 862, 916, 947, 949, 969, 996, 1014, 1016, 1045, 1066, 1090, 1098, 1105, 1138, 1148, 1169, 1176, 1188, 1194, 1197, 1282, 1304, 1313, 1324, 1334, 1344, 1381, 1405, 1419, 1435, 1480, 1494, 1510, 1515, 1517, 1534, 1609, 1631, 1632, 1636, 3023, 3056, 3070, 3138, 3145, 3187, 3197, 3204, 3207, 3211, 3212, 3215, 3227
Zero-point energy: 6.608 eV
Entropy at 298.15 K (vibrations below 60 cm^-1 counted as 60): 572.8 J/(mol K)
Rotational constants (GHz): 0.436, 0.148, 0.138

### C#C[C@@H]1C[C@@H]2[C@@H](C(C)(C)C)CO[C@@]2(N(C)C)C1, C15H25NO

42
C#C[C@@H]1C[C@@H]2[C@@H](C(C)(C)C)CO[C@@]2(N(C)C)C1
H 4.3823 -1.0407 -0.9901
H -0.2880 -1.5205 -0.0483
C -0.4835 2.5093 -0.0469
H -2.2774 -1.8697 1.6806
C -2.5284 2.1588 -1.1774
H 3.1858 -0.6578 -2.2257
C 2.0716 -2.4253 -0.4519
H 0.1511 2.2069 0.7812
C 2.8491 -0.7475 1.2074
C -3.8681 0.5346 2.9911
C -1.2777 0.1987 -0.5654
H 3.0953 0.2988 1.3957
H -2.4652 -1.5987 -0.6074
H 1.4256 0.9563 -0.1519
H 1.6392 -2.6178 -1.4341
H 3.0024 -2.9899 -0.3854
O -0.8344 0.0304 -1.9082
C 0.6066 -0.0065 -1.9128
H 0.1336 2.6378 -0.9475
H -0.6409 0.6199 2.0689
H 1.3931 -2.8238 0.3025
C -3.1054 -0.0732 2.2814
N -1.5856 1.5812 -0.2268
H 2.0928 -1.0526 1.9304
H -3.4374 -0.1640 -0.2565
H 3.6723 0.5742 -1.0566
H -2.0607 2.3635 -2.1475
H -0.9054 3.4820 0.2030
C -0.1705 -0.4691 0.2376
C -2.4724 -0.6342 -0.1024
C -2.1785 -0.8121 1.4315
H -2.9119 3.0922 -0.7680
C 1.1217 -0.0459 -0.4465
C -0.6850 -0.3877 1.6621
H -4.5385 1.0751 3.6114
H -0.1922 -1.0659 2.3557
C 3.4613 -0.4893 -1.1840
H 3.7461 -1.3421 1.3867
H 0.9835 0.8650 -2.4504
C 2.3569 -0.9414 -0.2268
H -3.3680 1.4911 -1.3472
H 0.9049 -0.9003 -2.4618

Vibrational wavenumbers, cm⁻¹: 34, 50, 79, 93, 104, 153, 178, 192, 211, 230, 233, 254, 259, 266, 290, 296, 310, 336, 351, 362, 383, 402, 422, 433, 484, 497, 532, 563, 585, 605, 631, 634, 645, 710, 745, 786, 794, 861, 903, 948, 950, 959, 967, 976, 995, 1008, 1013, 1023, 1026, 1046, 1058, 1071, 1075, 1107, 1119, 1153, 1169, 1174, 1185, 1197, 1221, 1233, 1243, 1258, 1269, 1274, 1294, 1302, 1315, 1322, 1336, 1355, 1358, 1374, 1389, 1402, 1406, 1431, 1442, 1457, 1475, 1487, 1491, 1492, 1493, 1497, 1505, 1511, 1513, 1515, 1516, 1524, 1529, 1532, 2170, 2961, 2991, 3006, 3023, 3026, 3032, 3041, 3052, 3077, 3079, 3082, 3083, 3086, 3096, 3097, 3103, 3104, 3105, 3110, 3113, 3131, 3138, 3141, 3158, 3464
Zero-point energy: 10.250 eV
Entropy at 298.15 K (vibrations below 60 cm^-1 counted as 60): 553.7 J/(mol K)
Rotational constants (GHz): 0.769, 0.349, 0.297